Conformers (calculated, isolated molecules, atoms numbered as in the SMILES, hydrogens last, from a machine-learned potential, ±0.1 kcal/mol)

C=C(C)/C=C/C=C\C=C/c1ccccc1

conformer	shape	ΔE (kcal/mol)
1	C1-C2-C4-C5 -180°; C4-C5-C6-C7 -179°; C6-C7-C8-C9 -174°; C8-C9-C10-C11 -144°	0.00
2	C1-C2-C4-C5 -179°; C4-C5-C6-C7 -171°; C6-C7-C8-C9 46°; C8-C9-C10-C11 27°	1.72
3	C1-C2-C4-C5 -180°; C4-C5-C6-C7 34°; C6-C7-C8-C9 -168°; C8-C9-C10-C11 34°	2.70
4	C1-C2-C4-C5 32°; C4-C5-C6-C7 -179°; C6-C7-C8-C9 -173°; C8-C9-C10-C11 39°	3.14
5	C1-C2-C4-C5 -179°; C4-C5-C6-C7 43°; C6-C7-C8-C9 -177°; C8-C9-C10-C11 135°	4.20

C=C(C)/C=C/C=C\C=C\c1ccccc1

conformer	shape	ΔE (kcal/mol)
1	C1-C2-C4-C5 -180°; C4-C5-C6-C7 -179°; C6-C7-C8-C9 180°; C8-C9-C10-C11 -4°	0.00
2	C1-C2-C4-C5 32°; C4-C5-C6-C7 -180°; C6-C7-C8-C9 -180°; C8-C9-C10-C11 6°	3.16
3	C1-C2-C4-C5 -180°; C4-C5-C6-C7 38°; C6-C7-C8-C9 -172°; C8-C9-C10-C11 6°	3.19
4	C1-C2-C4-C5 180°; C4-C5-C6-C7 174°; C6-C7-C8-C9 -38°; C8-C9-C10-C11 -15°	3.23